Computed isomers (gas phase, 298.15 K)

C8H7F3O3 (±3 kJ/mol):

isomer: ΔH relative to the lowest isomer listed (kJ/mol)
COC(=O)c1oc(C)cc1C(F)(F)F: 0
O=C[C@H](COC(F)(F)F)c1ccco1: 65
C#CCCC(=O)OC(=O)CC(F)(F)F: 90
FC(F)(F)OCO/C=C\c1ccco1: 110
CC#C/C(O)=C/C(=O)COC(F)(F)F: 144
CC#C[C@H](O)/C=C/C(=O)OC(F)(F)F: 161

C10H14O (±0.9 kJ/mol):

C#CC[C@H](C=C)C[C@@H](O)C=C: 0
C#CC[C@H](C=C)C[C@H](O)C=C: 4

C3H6N4O2S (±1.9 kJ/mol):

Nc1n[nH]cc1S(N)(=O)=O: 0
CS(=O)(=O)c1[nH]nnc1N: 84
NS(=O)(=O)Cn1ccnn1: 84
Cn1nnc(S(C)(=O)=O)n1: 152
C[C@H](NO)Sc1nnon1: 371

C4H7NO3 (±0.8 kJ/mol):

O=[N+]([O-])[C@H]1C[C@@H]1CO: 0
O=[N+]([O-])[C@H]1C[C@H]1CO: 8

C4H9NO3S (±1.7 kJ/mol):

CC(=O)NCC(O)(O)S: 0
COCNC(=O)OCS: 73
NCCOC(=O)[C@H](O)S: 81
CNS(=O)(=O)CC(C)=O: 101
COCOC(=O)[C@H](N)S: 113
CC(=N)OCS(C)(=O)=O: 135
COC(=N)CS(C)(=O)=O: 136
CS(=O)(=O)CNCC=O: 158
C=CCNS(=O)(=O)CO: 183
COC/N=C/S(C)(=O)=O: 233
CO[C@H]1C[N@]1S(C)(=O)=O: 243
C[S@](=O)C[C@@H](CO)N=O: 373

C7H10F3N5O2 (±3 kJ/mol):

CNCC(=O)Nc1[nH]cnc1N(O)C(F)(F)F: 0
CC(=O)[C@H](Cn1nnc(CN)n1)OC(F)(F)F: 14
N[C@]1(NO)CC[C@@H](OC(F)(F)F)c2[nH]nnc21: 79
CO[C@H](NN/C=N\O)c1ccnn1C(F)(F)F: 243

C7H14ClNO (±1.9 kJ/mol):

CC(C)(C)CNC(=O)CCl: 0
CC(C)CC(=O)N(C)CCl: 32
CN(C)[C@H]1CCC[C@H](Cl)O1: 101
COCCN(C)/C=C/CCl: 209

C4H8ClNO3 (±0.8 kJ/mol):

NC(=O)[C@H](O)[C@H](O)CCl: 0
NC(=O)[C@H](O)[C@@H](O)CCl: 2